Bond dissociation enthalpy by substituent (calculated, isolated molecules, 298.15 K, ±2 kJ/mol)

substituent: molecule; product; bond dissociation enthalpy (kJ/mol)
dihydroxyboryl: N#CCCCB(O)O; N#C[CH]CCB(O)O + [H]; 386.9
hydroxymethyl: N#CCCCCO; N#C[CH]CCCO + [H]; 387.6
tert-butyl: CC(C)(C)CCCC#N; CC(C)(C)CC[CH]C#N + [H]; 389.8
nitro: N#CCCC[N+](=O)[O-]; N#C[CH]CC[N+](=O)[O-] + [H]; 391.1
ethynyl: C#CCCCC#N; C#CCC[CH]C#N + [H]; 392.0
chloro: N#CCCCCl; N#C[CH]CCCl + [H]; 393.2
amino: N#CCCCN; N#C[CH]CCN + [H]; 394.2
bromo: N#CCCCBr; N#C[CH]CCBr + [H]; 394.4

carbamoyl: NCNc1cccc(C(N)=O)c1; NCNc1[c]c(C(N)=O)ccc1 + [H]; 465.6
methylthio: CSc1cccc(NCN)c1; CSc1[c]c(NCN)ccc1 + [H]; 466.4
acetyl: CC(=O)c1cccc(NCN)c1; CC(=O)c1[c]c(NCN)ccc1 + [H]; 467.2
benzyl: NCNc1cccc(Cc2ccccc2)c1; NCNc1[c]c(Cc2ccccc2)ccc1 + [H]; 467.4
phenyl: NCNc1cccc(-c2ccccc2)c1; NCNc1[c]c(-c2ccccc2)ccc1 + [H]; 467.6
ethyl: CCc1cccc(NCN)c1; CCc1[c]c(NCN)ccc1 + [H]; 468.1
aminomethyl: NCNc1cccc(CN)c1; NCNc1[c]c(CN)ccc1 + [H]; 469.1
nitro: NCNc1cccc([N+](=O)[O-])c1; NCNc1[c]c([N+](=O)[O-])ccc1 + [H]; 480.2

trimethylsilyl: C[Si](C)(C)c1cccc(Br)c1; C[Si](C)(C)c1c[c]cc(Br)c1 + [H]; 469.5
aminomethyl: NCc1cccc(Br)c1; NCc1c[c]cc(Br)c1 + [H]; 470.6
amino: Nc1cccc(Br)c1; Nc1c[c]cc(Br)c1 + [H]; 471.0
acetamido: CC(=O)Nc1cccc(Br)c1; CC(=O)Nc1c[c]cc(Br)c1 + [H]; 471.4
vinyl: C=Cc1cccc(Br)c1; C=Cc1c[c]cc(Br)c1 + [H]; 471.8
2-oxopropyl: CC(=O)Cc1cccc(Br)c1; CC(=O)Cc1c[c]cc(Br)c1 + [H]; 472.0
acetoxy: CC(=O)Oc1cccc(Br)c1; CC(=O)Oc1c[c]cc(Br)c1 + [H]; 472.5
formyl: O=Cc1cccc(Br)c1; O=Cc1c[c]cc(Br)c1 + [H]; 472.9